## Conformers (computed, isolated molecules, atoms numbered as in the SMILES, hydrogens last, ±0.1 kcal/mol)

### O=C(Oc1ccccc1)[C@@H]1C[C@@H]2CCCN[C@H]2C1

conformer,shape,ΔE (kcal/mol)
1,O1-C2-O3-C4 -3°; C2-O3-C4-C5 73°; O1-C2-C10-C11 105°; C11 on C12 equatorial; C18 on C17 equatorial,0.00
2,O1-C2-O3-C4 3°; C2-O3-C4-C5 62°; O1-C2-C10-C11 25°; C11 on C12 equatorial; C18 on C17 equatorial,0.30
3,O1-C2-O3-C4 1°; C2-O3-C4-C5 -108°; O1-C2-C10-C11 -108°; C11 on C12 equatorial; C18 on C17 equatorial,0.82
4,O1-C2-O3-C4 3°; C2-O3-C4-C5 66°; O1-C2-C10-C11 27°; C11 on C12 equatorial; C18 on C17 equatorial,1.16
5,O1-C2-O3-C4 -4°; C2-O3-C4-C5 -125°; O1-C2-C10-C11 96°; C11 on C12 equatorial; C18 on C17 equatorial,1.23

### O=C(Oc1ccccc1)[C@@H]1C[C@H]2CCCN[C@@H]2C1

conformer,shape,ΔE (kcal/mol)
1,O1-C2-O3-C4 -4°; C2-O3-C4-C5 -65°; O1-C2-C10-C11 88°; C11 on C12 equatorial; C18 on C17 equatorial,0.00
2,O1-C2-O3-C4 -3°; C2-O3-C4-C5 110°; O1-C2-C10-C11 86°; C11 on C12 equatorial; C18 on C17 equatorial,0.04
3,O1-C2-O3-C4 3°; C2-O3-C4-C5 -59°; O1-C2-C10-C11 20°; C11 on C12 equatorial; C18 on C17 equatorial,0.12
4,O1-C2-O3-C4 1°; C2-O3-C4-C5 108°; O1-C2-C10-C11 12°; C11 on C12 equatorial; C18 on C17 equatorial,0.16
5,O1-C2-O3-C4 -1°; C2-O3-C4-C5 -74°; O1-C2-C10-C11 -128°; C11 on C12 equatorial; C18 on C17 equatorial,0.77

### O=C(Oc1ccccc1)[C@@H]1C[C@@H]2CCCN[C@@H]3CC[C@]23CN1

conformer,shape,ΔE (kcal/mol)
1,O1-C2-O3-C4 -2°; C2-O3-C4-C5 -125°; O1-C2-C10-C11 93°; C2 on C10 equatorial; C13 on C12 equatorial; C19 on C20 axial; C17 on C20 equatorial,0.00
2,O1-C2-O3-C4 -1°; C2-O3-C4-C5 -127°; O1-C2-C10-C11 93°; C2 on C10 equatorial; C13 on C12 equatorial; C19 on C20 axial; C17 on C20 equatorial,0.98
3,O1-C2-O3-C4 -2°; C2-O3-C4-C5 -87°; O1-C2-C10-C11 96°; C2 on C10 equatorial; C13 on C12 equatorial; C19 on C20 axial; C17 on C20 equatorial,1.06
4,O1-C2-O3-C4 -2°; C2-O3-C4-C5 -71°; O1-C2-C10-C11 -92°; C2 on C10 equatorial; C13 on C12 equatorial; C19 on C20 axial; C17 on C20 equatorial,1.96
5,O1-C2-O3-C4 -2°; C2-O3-C4-C5 107°; O1-C2-C10-C11 91°; C2 on C10 equatorial; C13 on C12 equatorial; C19 on C20 axial; C17 on C20 equatorial,2.30